# Isomers (computed, isolated molecules, 298.15 K)

## C12H15NO2 (±1 kJ/mol)

isomer	ΔH relative to the lowest isomer listed (kJ/mol)
CC(=O)N[C@H]1C[C@H](c2ccccc2)CO1	1.5
CC(=O)N[C@H]1C[C@@H](c2ccccc2)CO1	0.0

## C7H13NS (±0.8 kJ/mol)

isomer	ΔH relative to the lowest isomer listed (kJ/mol)
C/N=C(/CC1CC1)SC	3.4
C/N=C(\CC1CC1)SC	0.0

## C13H17ClO (±1 kJ/mol)

isomer	ΔH relative to the lowest isomer listed (kJ/mol)
CC(C)(C)C/C(O)=C\c1ccc(Cl)cc1	8.5
CC(C)(C)C/C(O)=C/c1ccc(Cl)cc1	0.0

## C8H13NO (±1.9 kJ/mol)

isomer	ΔH relative to the lowest isomer listed (kJ/mol)
CC[C@](O)(C#N)CC1CC1	25.9
N#CC[C@H](O)CC1CCC1	19.6
C=C(C)[C@](O)(C#N)CCC	1.3
C=CCC[C@](O)(C#N)CC	0.0

## C10H11NO2 (±1 kJ/mol)

isomer	ΔH relative to the lowest isomer listed (kJ/mol)
Nc1ccc(C(=O)/C=C/CO)cc1	1.3
Nc1ccc(C(=O)/C=C\CO)cc1	0.0

## C11H13NOS (±1 kJ/mol)

isomer	ΔH relative to the lowest isomer listed (kJ/mol)
CC(=O)Nc1cccc(/C=C\CS)c1	4.7
CC(=O)Nc1cccc(/C=C/CS)c1	0.0

## CH7BSi (±0.7 kJ/mol)

isomer	ΔH relative to the lowest isomer listed (kJ/mol)
CB[SiH3]	32.9
BC[SiH3]	0.0

## C6H5F5O (±0.9 kJ/mol)

isomer	ΔH relative to the lowest isomer listed (kJ/mol)
O=C[C@H](/C=C\C(F)(F)F)C(F)F	3.7
O=C[C@H](/C=C/C(F)(F)F)C(F)F	0.0